## Conformers (calculated, gas phase, atoms numbered as in the SMILES, hydrogens last, ±0.4 kJ/mol)

### O[C@@H]1CC[C@H](F)CC[C@H](Cl)C1

{"conformer": "1", "shape": "H12-O1-C2-C3 -62°", "relative_energy_kj_per_mol": 0.00}
{"conformer": "2", "shape": "H12-O1-C2-C3 174°", "relative_energy_kj_per_mol": 3.08}
{"conformer": "3", "shape": "H12-O1-C2-C3 66°", "relative_energy_kj_per_mol": 4.87}
{"conformer": "4", "shape": "H12-O1-C2-C3 87°", "relative_energy_kj_per_mol": 6.49}
{"conformer": "5", "shape": "H12-O1-C2-C3 57°", "relative_energy_kj_per_mol": 9.57}

### O[C@@H]1CC[C@H](NC(F)F)CSC1

{"conformer": "1", "shape": "H13-O1-C2-C3 81°; C4-C5-N6-C7 149°; C5-N6-C7-F8 53°", "relative_energy_kj_per_mol": 0.00}
{"conformer": "2", "shape": "H13-O1-C2-C3 82°; C4-C5-N6-C7 74°; C5-N6-C7-F8 169°", "relative_energy_kj_per_mol": 3.21}
{"conformer": "3", "shape": "H13-O1-C2-C3 -63°; C4-C5-N6-C7 143°; C5-N6-C7-F8 -65°", "relative_energy_kj_per_mol": 7.20}
{"conformer": "4", "shape": "H13-O1-C2-C3 -55°; C4-C5-N6-C7 157°; C5-N6-C7-F8 -170°", "relative_energy_kj_per_mol": 7.93}
{"conformer": "5", "shape": "H13-O1-C2-C3 84°; C4-C5-N6-C7 60°; C5-N6-C7-F8 66°", "relative_energy_kj_per_mol": 11.14}

### O[C@@H]1CC[C@@H](Oc2ccnnc2)CN(Cc2cn[nH]c2)C1

{"conformer": "1", "shape": "H22-O1-C2-C3 62°; C4-C5-O6-C7 -160°; C5-O6-C7-C8 0°; C13-N14-C15-C16 -66°; N14-C15-C16-C17 118°", "relative_energy_kj_per_mol": 0.00}
{"conformer": "2", "shape": "H22-O1-C2-C3 64°; C4-C5-O6-C7 -160°; C5-O6-C7-C8 1°; C13-N14-C15-C16 -65°; N14-C15-C16-C17 114°", "relative_energy_kj_per_mol": 3.65}
{"conformer": "3", "shape": "H22-O1-C2-C3 68°; C4-C5-O6-C7 -159°; C5-O6-C7-C8 5°; C13-N14-C15-C16 61°; N14-C15-C16-C17 89°", "relative_energy_kj_per_mol": 6.38}
{"conformer": "4", "shape": "H22-O1-C2-C3 -179°; C4-C5-O6-C7 -77°; C5-O6-C7-C8 178°; C13-N14-C15-C16 -170°; N14-C15-C16-C17 -142°", "relative_energy_kj_per_mol": 8.01}
{"conformer": "5", "shape": "H22-O1-C2-C3 -47°; C4-C5-O6-C7 -157°; C5-O6-C7-C8 5°; C13-N14-C15-C16 63°; N14-C15-C16-C17 89°", "relative_energy_kj_per_mol": 11.13}

### O[C@@H]1CC[C@H](Oc2ccnnc2)CN(Cc2cn[nH]c2)C1

{"conformer": "1", "shape": "H22-O1-C2-C3 -53°; C4-C5-O6-C7 163°; C5-O6-C7-C8 -2°; C13-N14-C15-C16 70°; N14-C15-C16-C17 70°", "relative_energy_kj_per_mol": 0.00}
{"conformer": "2", "shape": "H22-O1-C2-C3 85°; C4-C5-O6-C7 77°; C5-O6-C7-C8 -1°; C13-N14-C15-C16 -62°; N14-C15-C16-C17 116°; hydrogen bond O1-H···N14 2.10 Å", "relative_energy_kj_per_mol": 0.82}
{"conformer": "3", "shape": "H22-O1-C2-C3 71°; C4-C5-O6-C7 74°; C5-O6-C7-C8 -174°; C13-N14-C15-C16 -164°; N14-C15-C16-C17 64°", "relative_energy_kj_per_mol": 9.25}
{"conformer": "4", "shape": "H22-O1-C2-C3 -56°; C4-C5-O6-C7 79°; C5-O6-C7-C8 0°; C13-N14-C15-C16 -61°; N14-C15-C16-C17 98°", "relative_energy_kj_per_mol": 10.34}
{"conformer": "5", "shape": "H22-O1-C2-C3 -175°; C4-C5-O6-C7 77°; C5-O6-C7-C8 -178°; C13-N14-C15-C16 65°; N14-C15-C16-C17 54°", "relative_energy_kj_per_mol": 10.41}

### O[C@@H]1CC[C@@H](S)C[C@@H]1O

{"conformer": "1", "shape": "H10-O1-C2-C3 -47°; C4-C5-S6-H17 63°; C7-C8-O9-H21 -171°; O1 on C2 equatorial; S6 on C5 equatorial; O9 on C8 axial; hydrogen bond O9-H···O1 2.24 Å", "relative_energy_kj_per_mol": 0.00}
{"conformer": "2", "shape": "H10-O1-C2-C3 -47°; C4-C5-S6-H17 -178°; C7-C8-O9-H21 -170°; O1 on C2 equatorial; S6 on C5 equatorial; O9 on C8 axial; hydrogen bond O9-H···O1 2.24 Å", "relative_energy_kj_per_mol": 0.93}
{"conformer": "3", "shape": "H10-O1-C2-C3 -45°; C4-C5-S6-H17 -60°; C7-C8-O9-H21 -170°; O1 on C2 equatorial; S6 on C5 equatorial; O9 on C8 axial; hydrogen bond O9-H···O1 2.23 Å", "relative_energy_kj_per_mol": 1.19}
{"conformer": "4", "shape": "H10-O1-C2-C3 171°; C4-C5-S6-H17 -61°; C7-C8-O9-H21 53°; O1 on C2 axial; S6 on C5 axial; O9 on C8 equatorial; hydrogen bond O1-H···O9 2.24 Å", "relative_energy_kj_per_mol": 3.82}
{"conformer": "5", "shape": "H10-O1-C2-C3 76°; C4-C5-S6-H17 -177°; C7-C8-O9-H21 77°; O1 on C2 equatorial; S6 on C5 equatorial; O9 on C8 axial; hydrogen bond O1-H···O9 2.24 Å", "relative_energy_kj_per_mol": 4.77}

### O[C@@H]1CC[C@@H](S)C[C@H]1O

{"conformer": "1", "shape": "H10-O1-C2-C3 171°; C4-C5-S6-H17 63°; C7-C8-O9-H21 -68°; O1 on C2 equatorial; S6 on C5 equatorial; O9 on C8 equatorial", "relative_energy_kj_per_mol": 0.00}
{"conformer": "2", "shape": "H10-O1-C2-C3 -67°; C4-C5-S6-H17 66°; C7-C8-O9-H21 171°; O1 on C2 equatorial; S6 on C5 equatorial; O9 on C8 equatorial", "relative_energy_kj_per_mol": 0.51}
{"conformer": "3", "shape": "H10-O1-C2-C3 -68°; C4-C5-S6-H17 179°; C7-C8-O9-H21 170°; O1 on C2 equatorial; S6 on C5 equatorial; O9 on C8 equatorial", "relative_energy_kj_per_mol": 1.43}
{"conformer": "4", "shape": "H10-O1-C2-C3 164°; C4-C5-S6-H17 62°; C7-C8-O9-H21 50°; O1 on C2 equatorial; S6 on C5 equatorial; O9 on C8 equatorial", "relative_energy_kj_per_mol": 1.68}
{"conformer": "5", "shape": "H10-O1-C2-C3 171°; C4-C5-S6-H17 -178°; C7-C8-O9-H21 -68°; O1 on C2 equatorial; S6 on C5 equatorial; O9 on C8 equatorial", "relative_energy_kj_per_mol": 1.71}